Geometry, calculated (gas phase, Å, at the energy minimum):

29
C10H15N3S
C -0.275 2.068 -0.373
H 1.601 2.758 0.442
H -1.774 -2.991 1.761
C -0.120 -2.597 0.418
H -0.757 2.015 -1.352
C 0.692 -0.280 -0.530
C -1.165 -2.149 1.438
H 1.089 3.610 -1.011
C 1.127 2.628 -0.536
H 0.334 -3.521 0.778
H -0.657 -1.752 2.322
C 1.003 -1.594 0.187
N -2.692 0.837 -0.163
S -4.048 -0.022 0.094
H 1.521 1.581 -2.369
H -0.898 2.721 0.236
H 0.119 0.733 1.266
C -0.266 0.665 0.239
C -1.675 0.135 0.310
H 0.235 -0.495 -1.504
N -3.385 -1.325 0.814
H 1.450 -1.346 1.157
C 1.954 1.662 -1.368
N 1.998 0.325 -0.794
C -2.082 -1.116 0.875
H 2.979 2.010 -1.488
H 2.521 0.354 0.075
H 1.788 -2.074 -0.399
H -0.614 -2.839 -0.526

Structure: C1CN[C@H]2CCCc3nsnc3[C@@H]2C1